Conformers, calculated (gas phase, atoms numbered as in the SMILES, hydrogens last, ±0.4 kJ/mol)

COP(=O)(OC)[C@H](C)C[N+](=O)[O-]

| conformer | shape | relative energy (kJ/mol) |
| --- | --- | --- |
| 1 | C1-O2-P3-O4 50°; O2-P3-O5-C6 160°; O2-P3-C7-C8 49°; P3-C7-C9-N10 -173°; C7-C9-N10-O11 50° | 0.00 |
| 2 | C1-O2-P3-O4 -34°; O2-P3-O5-C6 75°; O2-P3-C7-C8 172°; P3-C7-C9-N10 -71°; C7-C9-N10-O11 -40° | 0.13 |
| 3 | C1-O2-P3-O4 -19°; O2-P3-O5-C6 75°; O2-P3-C7-C8 -62°; P3-C7-C9-N10 -177°; C7-C9-N10-O11 -135° | 1.27 |
| 4 | C1-O2-P3-O4 45°; O2-P3-O5-C6 116°; O2-P3-C7-C8 -63°; P3-C7-C9-N10 -175°; C7-C9-N10-O11 49° | 4.26 |
| 5 | C1-O2-P3-O4 -42°; O2-P3-O5-C6 -144°; O2-P3-C7-C8 -173°; P3-C7-C9-N10 -75°; C7-C9-N10-O11 -53° | 6.20 |

C#CC(=O)/C(N)=C\C=C

| conformer | shape | relative energy (kJ/mol) |
| --- | --- | --- |
| 1 | C2-C3-C5-N6 -168°; C3-C5-N6-H11 -154°; C5-C7-C8-C9 180° | 0.00 |
| 2 | C2-C3-C5-N6 -11°; C3-C5-N6-H11 162°; C5-C7-C8-C9 -179° | 7.24 |
| 3 | C2-C3-C5-N6 150°; C3-C5-N6-H11 20°; C5-C7-C8-C9 -43° | 19.10 |
| 4 | C2-C3-C5-N6 165°; C3-C5-N6-H11 -160°; C5-C7-C8-C9 -45° | 23.13 |

C=C(C)/N=C/C=C/O

| conformer | shape | relative energy (kJ/mol) |
| --- | --- | --- |
| 1 | C1-C2-N4-C5 -53°; N4-C5-C6-C7 179°; C6-C7-O8-H17 -1° | 0.00 |
| 2 | C1-C2-N4-C5 -53°; N4-C5-C6-C7 179°; C6-C7-O8-H17 179° | 5.55 |
| 3 | C1-C2-N4-C5 52°; N4-C5-C6-C7 6°; C6-C7-O8-H17 1° | 10.10 |

C=C(C)/N=C\C=C/O

| conformer | shape | relative energy (kJ/mol) |
| --- | --- | --- |
| 1 | C1-C2-N4-C5 112°; N4-C5-C6-C7 -29°; C6-C7-O8-H17 8° | 0.00 |
| 2 | C1-C2-N4-C5 71°; N4-C5-C6-C7 -179°; C6-C7-O8-H17 1° | 2.65 |
| 3 | C1-C2-N4-C5 -71°; N4-C5-C6-C7 180°; C6-C7-O8-H17 180° | 3.28 |